Isomers, computed (isolated molecules, 298.15 K):

C8H15NO3 (±0.9 kJ/mol):

| isomer | ΔH relative to the lowest isomer listed (kJ/mol) |
| --- | --- |
| CC(C)(C)N[C@@H](C(=O)O)[C@H]1CO1 | 0 |
| CC(C)(C)N[C@@H](C(=O)O)[C@@H]1CO1 | 3 |

C10H7F6N3O4S (±1.4 kJ/mol):

| isomer | ΔH relative to the lowest isomer listed (kJ/mol) |
| --- | --- |
| CC(=O)[C@@H]1Sc2onc(N(O)/C=N\O)c2C1(C(F)(F)F)C(F)(F)F | 0 |
| CC(=O)[C@@H]1Sc2onc(N(O)/C=N/O)c2C1(C(F)(F)F)C(F)(F)F | 3 |

C11H18 (±0.9 kJ/mol):

| isomer | ΔH relative to the lowest isomer listed (kJ/mol) |
| --- | --- |
| CC(C)(C)/C=C/C=C/C1CC1 | 0 |
| CC(C)(C)/C=C/C=C\C1CC1 | 6 |
| CC(C)(C)/C=C\C=C\C1CC1 | 16 |
| CC(C)(C)/C=C\C=C/C1CC1 | 24 |

C10H13F (±2 kJ/mol):

| isomer | ΔH relative to the lowest isomer listed (kJ/mol) |
| --- | --- |
| Cc1ccc(F)cc1C(C)C | 0 |
| CC(C)(C)c1ccccc1F | 4 |
| C#C[C@@H]1CCC[C@@H]2[C@H]1C[C@H]2F | 233 |

C11H18O (±0.9 kJ/mol):

| isomer | ΔH relative to the lowest isomer listed (kJ/mol) |
| --- | --- |
| CC(C)C/C=C/C(=O)CC1CC1 | 0 |
| CC(C)C/C=C\C(=O)CC1CC1 | 8 |

C5H7BrN2O (±1.7 kJ/mol):

| isomer | ΔH relative to the lowest isomer listed (kJ/mol) |
| --- | --- |
| CN(C)c1coc(Br)n1 | 0 |
| C#CCNC(=O)[C@@H](N)Br | 26 |
| C#C[C@@H](N)C(=O)NCBr | 38 |